House of single atoms of Si, Si16, computed

Start (Å):
Si -4.31 0.02 -0.03
Si -2.37 -0.07 0.03
Si -0.31 0.00 -0.03
Si 1.70 -0.03 -0.02
Si 3.83 0.04 0.07
Si 4.53 1.48 0.05
Si 4.45 3.72 0.00
Si 4.45 5.64 0.12
Si 3.08 7.20 -0.07
Si 1.60 8.72 0.07
Si 0.18 10.21 0.02
Si -1.11 9.16 0.05
Si -2.86 7.71 -0.00
Si -4.30 6.17 -0.10
Si -4.43 4.21 -0.02
Si -4.52 2.00 0.00

Relaxed: Si16
Energy released: 636 kcal/mol, ±2%

Relaxed positions (Å):
Si (-2.00, 0.93, 0.09); Si (-0.78, 2.86, -1.37); Si (0.07, 0.71, -1.14); Si (0.70, 2.62, 0.50); Si (1.84, 0.50, 0.47); Si (2.98, 2.55, 0.89); Si (2.35, 4.53, -0.40); Si (0.84, 5.71, 1.03); Si (0.30, 5.30, -1.41); Si (1.61, 7.25, -0.87); Si (1.11, 9.42, -0.07); Si (-0.38, 7.82, 0.45); Si (-1.36, 5.70, 0.18); Si (-3.20, 4.51, 1.15); Si (-1.51, 2.86, 1.34); Si (-3.01, 2.91, -0.71)

Heated to 2200 K, 1.5 ps at each temperature: Si10 and Si6